**Conformers of C[C@@]1(C#CC(=O)O)CC[C@@H](/C(=N/O)C(F)F)C[C@H]1NC(N)=O, calculated (gas phase, atoms numbered as in the SMILES, hydrogens last, ±0.1 kcal/mol)**

| conformer | shape | energy above the lowest (kcal/mol) |
| --- | --- | --- |
| 1 | C4-C5-O7-H26 -179°; C9-C10-C11-N12 43°; C11-N12-O13-H32 -180°; C10-C11-C14-F15 -49°; C17-C18-N19-C20 -119°; C1 on C2 axial; C3 on C2 equatorial; C11 on C10 equatorial; N19 on C18 equatorial | 0.00 |
| 2 | C4-C5-O7-H26 0°; C9-C10-C11-N12 15°; C11-N12-O13-H32 179°; C10-C11-C14-F15 124°; C17-C18-N19-C20 -141°; C1 on C2 axial; C3 on C2 equatorial; C11 on C10 equatorial; N19 on C18 equatorial; hydrogen bond O7-H···O22 1.80 Å | 0.81 |
| 3 | C4-C5-O7-H26 179°; C9-C10-C11-N12 115°; C11-N12-O13-H32 -178°; C10-C11-C14-F15 91°; C17-C18-N19-C20 -132°; C1 on C2 axial; C3 on C2 equatorial; C11 on C10 equatorial; N19 on C18 equatorial | 1.28 |
| 4 | C4-C5-O7-H26 -180°; C9-C10-C11-N12 60°; C11-N12-O13-H32 -180°; C10-C11-C14-F15 -57°; C17-C18-N19-C20 -88°; C1 on C2 axial; C3 on C2 equatorial; C11 on C10 equatorial; N19 on C18 equatorial | 1.37 |
| 5 | C4-C5-O7-H26 -179°; C9-C10-C11-N12 -105°; C11-N12-O13-H32 -179°; C10-C11-C14-F15 -30°; C17-C18-N19-C20 -131°; C1 on C2 axial; C3 on C2 equatorial; C11 on C10 equatorial; N19 on C18 equatorial | 1.97 |